Electron affinities of radicals (calculated, isolated molecules, 298.15 K, ±0.5 kcal/mol)

| radical | anion | electron affinity (kcal/mol) |
| --- | --- | --- |
| CN(C)COC(=O)[C](N)CO | CN(C)COC(=O)[C-](N)CO | 30.4 |
| CCCC#C[CH]C#N | CCCC#C[CH-]C#N | 43.2 |
| CN(C)COC(=O)C([NH])CO | CN(C)COC(=O)C([NH-])CO | 43.4 |
| COC(=O)[CH]c1ccnc(O)c1 | COC(=O)[CH-]c1ccnc(O)c1 | 57.0 |
| CN(C)COC(=O)C(N)C[O] | CN(C)COC(=O)C(N)C[O-] | 58.6 |
| CP(C)c1nccc(C#CC=N[O])n1 | CP(C)c1nccc(C#CC=N[O-])n1 | 60.0 |
| COC(=O)Cc1ccnc([O])c1 | COC(=O)Cc1ccnc([O-])c1 | 65.5 |